Vibrations of NCC1=C[C@H]([SiH3])C1, C5H11NSi (calculated, isolated molecules, harmonic)

Vibrational wavenumbers, cm⁻¹: 59, 90, 136, 192, 216, 243, 328, 360, 487, 558, 651, 678, 720, 847, 877, 893, 916, 939, 945, 962, 966, 981, 998, 1083, 1095, 1136, 1174, 1202, 1216, 1248, 1313, 1364, 1392, 1475, 1489, 1663, 1673, 2239, 2241, 2244, 3038, 3042, 3051, 3089, 3096, 3187, 3496, 3581
Zero-point energy: 92.7 kcal/mol
Entropy at 298.15 K (vibrations below 60 cm^-1 counted as 60): 384.3 J/(mol K)
Rotational constants (GHz): 4.658, 1.093, 1.039